## Conformers of N#Cc1c(S)c(NN)c(CCO)c2onnc12, computed (gas phase, atoms numbered as in the SMILES, hydrogens last, from a machine-learned potential, ±0.004 eV)

| conformer | shape | relative energy (eV) |
| --- | --- | --- |
| 1 | C3-C4-S5-H18 151°; C4-C6-N7-N8 63°; C6-N7-N8-H20 -164°; C6-C9-C10-C11 84°; C9-C10-C11-O12 -68° | 0.000 |
| 2 | C3-C4-S5-H18 -152°; C4-C6-N7-N8 -67°; C6-N7-N8-H20 -82°; C6-C9-C10-C11 89°; C9-C10-C11-O12 -72°; hydrogen bond N7-H···O12 2.04 Å | 0.021 |
| 3 | C3-C4-S5-H18 159°; C4-C6-N7-N8 -79°; C6-N7-N8-H20 54°; C6-C9-C10-C11 -76°; C9-C10-C11-O12 79° | 0.038 |
| 4 | C3-C4-S5-H18 4°; C4-C6-N7-N8 -120°; C6-N7-N8-H20 -154°; C6-C9-C10-C11 -100°; C9-C10-C11-O12 -53° | 0.052 |
| 5 | C3-C4-S5-H18 -105°; C4-C6-N7-N8 138°; C6-N7-N8-H20 154°; C6-C9-C10-C11 -63°; C9-C10-C11-O12 -59° | 0.124 |